Electron affinities of radicals, calculated (isolated molecules, 298.15 K, ±3 kJ/mol)

radical: anion | electron affinity (kJ/mol)
- N[C](Cc1ccccc1)C(=O)NCC(F)(F)F: N[C-](Cc1ccccc1)C(=O)NCC(F)(F)F | 137
- O=C(O)C1CCS[N]1: O=C(O)C1CCS[N-]1 | 162
- CP(C)C=CC=C[NH]: CP(C)C=CC=C[NH-] | 175
- [CH2]C(=O)Nc1cccc(NCC(C)(C)C)c1: [CH2-]C(=O)Nc1cccc(NCC(C)(C)C)c1 | 188
- [CH2]C(=O)NCCC(C)CO: [CH2-]C(=O)NCCC(C)CO | 195
- CC(=O)Nc1cccc([N]CC(C)(C)C)c1: CC(=O)Nc1cccc([N-]CC(C)(C)C)c1 | 197
- [O]Cc1ccc2cccc(C3CC3)c2c1: [O-]Cc1ccc2cccc(C3CC3)c2c1 | 219
- [CH2]S(=O)(=O)c1cccc(COc2ccnnn2)c1: [CH2-]S(=O)(=O)c1cccc(COc2ccnnn2)c1 | 244
- CC(=O)[N]c1cccc(NCC(C)(C)C)c1: CC(=O)[N-]c1cccc(NCC(C)(C)C)c1 | 250
- COC(=O)[CH]C=CC(=O)CC=O: COC(=O)[CH-]C=CC(=O)CC=O | 278
- COC(=O)CC=CC(=O)[CH]C=O: COC(=O)CC=CC(=O)[CH-]C=O | 294
- CC(=O)[N]CCC(C)CO: CC(=O)[N-]CCC(C)CO | 298
- NC(Cc1ccccc1)C(=O)[N]CC(F)(F)F: NC(Cc1ccccc1)C(=O)[N-]CC(F)(F)F | 330